**Conformers (calculated, isolated molecules, atoms numbered as in the SMILES, hydrogens last, machine-learned potential, ±0.4 kJ/mol)**

**CCC(C)(C)N(CC[C@]1(C#C[Si](C)(C)C)CS[C@@H](NN)N1)C(C)=O**

conformer: shape | relative energy (kJ/mol)
- 1: C1-C2-C3-C4 -69°; C2-C3-N6-C7 101°; C3-N6-C7-C8 -71°; N6-C7-C8-C9 -78°; C7-C8-C9-C10 58° | 0.0
- 2: C1-C2-C3-C4 167°; C2-C3-N6-C7 -134°; C3-N6-C7-C8 -74°; N6-C7-C8-C9 -78°; C7-C8-C9-C10 -60° | 5.6
- 3: C1-C2-C3-C4 -172°; C2-C3-N6-C7 133°; C3-N6-C7-C8 88°; N6-C7-C8-C9 173°; C7-C8-C9-C10 -173° | 15.9
- 4: C1-C2-C3-C4 -75°; C2-C3-N6-C7 -134°; C3-N6-C7-C8 -82°; N6-C7-C8-C9 -172°; C7-C8-C9-C10 61° | 19.0
- 5: C1-C2-C3-C4 -66°; C2-C3-N6-C7 -127°; C3-N6-C7-C8 -90°; N6-C7-C8-C9 -176°; C7-C8-C9-C10 -69° | 21.5

**CCC(C)(C)NC(=O)c1nnno1**

- 1: C1-C2-C3-C4 -178°; C2-C3-N6-C7 -60°; C3-N6-C7-O8 -1°; N6-C7-C9-N10 -2° | 0.0
- 2: C1-C2-C3-C4 62°; C2-C3-N6-C7 -180°; C3-N6-C7-O8 0°; N6-C7-C9-N10 0° | 2.3
- 3: C1-C2-C3-C4 -63°; C2-C3-N6-C7 -85°; C3-N6-C7-O8 0°; N6-C7-C9-N10 1° | 7.4
- 4: C1-C2-C3-C4 -178°; C2-C3-N6-C7 -59°; C3-N6-C7-O8 0°; N6-C7-C9-N10 179° | 12.4
- 5: C1-C2-C3-C4 -60°; C2-C3-N6-C7 63°; C3-N6-C7-O8 1°; N6-C7-C9-N10 -179° | 15.5

**CCC(C)(C)N[C@H](Br)[C@H](OC)OC(=O)n1ncnn1**

- 1: C1-C2-C3-C4 -177°; C2-C3-N6-C7 -149°; C3-N6-C7-Br8 -72°; N6-C7-C9-O10 48°; C7-C9-O10-C11 169° | 0.0
- 2: C1-C2-C3-C4 56°; C2-C3-N6-C7 -63°; C3-N6-C7-Br8 -84°; N6-C7-C9-O10 49°; C7-C9-O10-C11 169° | 1.6
- 3: C1-C2-C3-C4 63°; C2-C3-N6-C7 -147°; C3-N6-C7-Br8 -71°; N6-C7-C9-O10 47°; C7-C9-O10-C11 169° | 2.8
- 4: C1-C2-C3-C4 -65°; C2-C3-N6-C7 82°; C3-N6-C7-Br8 -73°; N6-C7-C9-O10 -58°; C7-C9-O10-C11 173° | 12.0
- 5: C1-C2-C3-C4 55°; C2-C3-N6-C7 176°; C3-N6-C7-Br8 -101°; N6-C7-C9-O10 -52°; C7-C9-O10-C11 174° | 22.3